Proton affinities of CCCNC(=O)CSC (computed, gas phase, 298.15 K, ±2 kJ/mol):

| ion formed | atom | proton affinity (kJ/mol) |
| --- | --- | --- |
| CCCNC(=[OH+])CSC | O | 910 |